Calculated bond dissociation enthalpies of [O-][N+]#CC(F)(F)F (gas phase, 298.15 K, from a machine-learned potential, ±1.8 kJ/mol):

| bond | radicals formed | bond dissociation enthalpy (kJ/mol) |
| --- | --- | --- |
| C-C | [C]#[N+][O-] + F[C](F)F | 384 |
| C-F | [O-][N+]#C[C](F)F + fluorine atom, [F] | 485 |